Conformers (calculated, gas phase, atoms numbered as in the SMILES, hydrogens last, machine-learned potential, ±0.004 eV):

**CO[C@@H]1CC[C@@H](C(=O)[C@H]2C[C@@H]2CN)SC1**

conformer  shape                                                                                                                                         relative energy (eV)
1          C1-O2-C3-C4 -162°; C5-C6-C7-O8 5°; C6-C7-C9-C10 156°; C10-C11-C12-N13 85°; C11-C12-N13-H31 -54°; O2 on C3 equatorial; C7 on C6 equatorial     0.000
2          C1-O2-C3-C4 -162°; C5-C6-C7-O8 5°; C6-C7-C9-C10 162°; C10-C11-C12-N13 -26°; C11-C12-N13-H31 -161°; O2 on C3 equatorial; C7 on C6 equatorial   0.009
3          C1-O2-C3-C4 -162°; C5-C6-C7-O8 4°; C6-C7-C9-C10 150°; C10-C11-C12-N13 81°; C11-C12-N13-H31 176°; O2 on C3 equatorial; C7 on C6 equatorial     0.042
4          C1-O2-C3-C4 -164°; C5-C6-C7-O8 -114°; C6-C7-C9-C10 155°; C10-C11-C12-N13 -28°; C11-C12-N13-H31 80°; O2 on C3 equatorial; C7 on C6 equatorial  0.051
5          C1-O2-C3-C4 -176°; C5-C6-C7-O8 0°; C6-C7-C9-C10 156°; C10-C11-C12-N13 -155°; C11-C12-N13-H31 57°                                              0.146

**CO[C@@H]1CC[C@@H](C(=O)[C@H]2C[C@H]2CN)SC1**

conformer  shape                                                                                                                               relative energy (eV)
1          C1-O2-C3-C4 -178°; C5-C6-C7-O8 25°; C6-C7-C9-C10 161°; C10-C11-C12-N13 158°; C11-C12-N13-H31 -176°; O2 on C3 axial; C7 on C6 axial  0.000
2          C1-O2-C3-C4 -69°; C5-C6-C7-O8 25°; C6-C7-C9-C10 161°; C10-C11-C12-N13 158°; C11-C12-N13-H31 -176°; O2 on C3 axial; C7 on C6 axial   0.034
3          C1-O2-C3-C4 -177°; C5-C6-C7-O8 -126°; C6-C7-C9-C10 167°; C10-C11-C12-N13 148°; C11-C12-N13-H31 -176°                                0.230
4          C1-O2-C3-C4 -157°; C5-C6-C7-O8 7°; C6-C7-C9-C10 161°; C10-C11-C12-N13 151°; C11-C12-N13-H31 -65°                                    0.234
5          C1-O2-C3-C4 -159°; C5-C6-C7-O8 -113°; C6-C7-C9-C10 162°; C10-C11-C12-N13 151°; C11-C12-N13-H31 172°                                 0.251

**O=[N+]([O-])c1ccc(C[C@@H](O)[C@@H](O)CCl)cc1**

conformer  shape                                                                                         relative energy (eV)
1          O1-N2-C4-C5 0°; C6-C7-C8-C9 81°; C7-C8-C9-O10 63°; C8-C9-O10-H22 -57°; C8-C9-C11-O12 61°      0.000
2          O1-N2-C4-C5 -180°; C6-C7-C8-C9 -94°; C7-C8-C9-O10 62°; C8-C9-O10-H22 -60°; C8-C9-C11-O12 57°  0.008
3          O1-N2-C4-C5 0°; C6-C7-C8-C9 -77°; C7-C8-C9-O10 71°; C8-C9-O10-H22 177°; C8-C9-C11-O12 -179°   0.010
4          O1-N2-C4-C5 179°; C6-C7-C8-C9 90°; C7-C8-C9-O10 -61°; C8-C9-O10-H22 51°; C8-C9-C11-O12 49°    0.011
5          O1-N2-C4-C5 -180°; C6-C7-C8-C9 85°; C7-C8-C9-O10 -62°; C8-C9-O10-H22 -65°; C8-C9-C11-O12 56°  0.047

**O=[N+]([O-])c1ccc(C[C@@H](O)[C@H](O)CCl)cc1**

conformer  shape                                                                                                                             relative energy (eV)
1          O1-N2-C4-C5 0°; C6-C7-C8-C9 99°; C7-C8-C9-O10 174°; C8-C9-O10-H22 73°; C8-C9-C11-O12 -64°                                         0.000
2          O1-N2-C4-C5 0°; C6-C7-C8-C9 62°; C7-C8-C9-O10 -73°; C8-C9-O10-H22 167°; C8-C9-C11-O12 -176°; hydrogen bond O10-H···O12 2.20 Å     0.048
3          O1-N2-C4-C5 -1°; C6-C7-C8-C9 -76°; C7-C8-C9-O10 173°; C8-C9-O10-H22 -172°; C8-C9-C11-O12 -73°; hydrogen bond O12-H···O10 2.14 Å   0.060
4          O1-N2-C4-C5 -180°; C6-C7-C8-C9 100°; C7-C8-C9-O10 178°; C8-C9-O10-H22 -56°; C8-C9-C11-O12 -63°; hydrogen bond O12-H···O10 2.20 Å  0.062
5          O1-N2-C4-C5 0°; C6-C7-C8-C9 95°; C7-C8-C9-O10 62°; C8-C9-O10-H22 167°; C8-C9-C11-O12 -173°; hydrogen bond O10-H···O12 2.20 Å      0.070

**COC(=O)[C@@H](CSC)C(=O)NCC(F)(F)F**

conformer  shape                                                                                                                       relative energy (eV)
1          C1-O2-C3-O4 3°; O2-C3-C5-C6 109°; C3-C5-C6-S7 -61°; C5-C6-S7-C8 178°; C3-C5-C9-O10 151°; hydrogen bond N11-H···O4 1.98 Å    0.000
2          C1-O2-C3-O4 3°; O2-C3-C5-C6 111°; C3-C5-C6-S7 -62°; C5-C6-S7-C8 176°; C3-C5-C9-O10 151°; hydrogen bond N11-H···O4 1.98 Å    0.011
3          C1-O2-C3-O4 -3°; O2-C3-C5-C6 -23°; C3-C5-C6-S7 -65°; C5-C6-S7-C8 -78°; C3-C5-C9-O10 -136°; hydrogen bond N11-H···O4 2.14 Å  0.015
4          C1-O2-C3-O4 0°; O2-C3-C5-C6 -34°; C3-C5-C6-S7 -80°; C5-C6-S7-C8 71°; C3-C5-C9-O10 -129°; hydrogen bond N11-H···O4 2.28 Å    0.051
5          C1-O2-C3-O4 2°; O2-C3-C5-C6 51°; C3-C5-C6-S7 57°; C5-C6-S7-C8 -117°; C3-C5-C9-O10 179°; hydrogen bond N11-H···O4 1.88 Å     0.058

**CC(=O)N[C@@H]1CCC[C@H](C#N)O1**

conformer  shape                                                                           relative energy (eV)
1          C1-C2-N4-C5 -176°; C2-N4-C5-C6 -84°; N4 on C5 equatorial; C10 on C9 equatorial  0.000
2          C1-C2-N4-C5 16°; C2-N4-C5-C6 -168°; N4 on C5 equatorial; C10 on C9 equatorial   0.026
3          C1-C2-N4-C5 -174°; C2-N4-C5-C6 -150°                                            0.101
4          C1-C2-N4-C5 -177°; C2-N4-C5-C6 -88°                                             0.182
5          C1-C2-N4-C5 -174°; C2-N4-C5-C6 -81°                                             0.226